Reaction thermochemistry, computed (isolated molecules, 298.15 K, ±3 kJ/mol)

| reaction | reaction enthalpy (kJ/mol) |
| --- | --- |
| N#Cc1ccc(C(=O)O)nn1 + CO → COC(=O)c1ccc(C#N)nn1 + O | -12 |
| N#Cc1ccc(C(=O)O)nn1 + O[N+](=O)[O-] → N#Cc1nnc(C(=O)O)cc1[N+](=O)[O-] + O | -72 |
| N#Cc1ccc(C(=O)O)nn1 + C → Cc1ccc(C#N)nn1 + O=CO | 22 |
| N#Cc1ccc(C(=O)O)nn1 + ClCl → N#Cc1nnc(C(=O)O)cc1Cl + Cl | -108 |
| N#Cc1ccc(C(=O)O)nn1 + CN → CNC(=O)c1ccc(C#N)nn1 + O | -50 |
| N#Cc1ccc(C(=O)O)nn1 + C → C#N + Cc1ccc(C(=O)O)nn1 | -1 |
| N#Cc1ccc(C(=O)O)nn1 + O[N+](=O)[O-] → N#Cc1cc([N+](=O)[O-])c(C(=O)O)nn1 + O | -63 |
| N#Cc1ccc(C(=O)O)nn1 + O → NC(=O)c1ccc(C(=O)O)nn1 | -114 |